Bond lengths and angles (calculated, isolated molecules, atoms numbered as in the SMILES, hydrogens last)

C[Si](C)(C)N(Cc1ccccc1)C(=O)O

bond: length (Å)
- C1-Si2: 1.859
- Si2-C3: 1.862
- Si2-C4: 1.859
- Si2-N5: 1.780
- N5-C6: 1.465
- C6-C7: 1.510
- C7:C8: 1.393
- C8:C9: 1.391
- C9:C10: 1.390
- C10:C11: 1.392
- C11:C12: 1.390
- N5-C13: 1.360
- C13=O14: 1.211
- C13-O15: 1.361
- C12:C7: 1.394
- C1-H16: 1.089
- C1-H17: 1.092
- C1-H18: 1.091
- C3-H19: 1.090
- C3-H20: 1.092
- C3-H21: 1.091
- C4-H22: 1.092
- C4-H23: 1.091
- C4-H24: 1.088
- C6-H25: 1.089
- C6-H26: 1.089
- C8-H27: 1.083
- C9-H28: 1.081
- C10-H29: 1.081
- C11-H30: 1.081
- C12-H31: 1.082
- O15-H32: 0.963

angle: value (degrees)
- C1-Si2-C3: 109.7
- C1-Si2-C4: 111.7
- C1-Si2-N5: 109.8
- C3-Si2-C4: 109.0
- C3-Si2-N5: 105.9
- C4-Si2-N5: 110.6
- Si2-N5-C6: 121.4
- Si2-N5-C13: 123.3
- C6-N5-C13: 114.9
- N5-C6-C7: 113.7
- C6-C7-C8: 120.0
- C6-C7-C12: 121.1
- C8-C7-C12: 118.9
- C7-C8-C9: 120.8

O=P(O)(O)O/C=C/c1ccc(C(F)(F)F)cc1

bond: length (Å)
- O1=P2: 1.455
- P2-O3: 1.572
- P2-O4: 1.574
- P2-O5: 1.584
- O5-C6: 1.382
- C6=C7: 1.331
- C7-C8: 1.464
- C8:C9: 1.397
- C9:C10: 1.389
- C10:C11: 1.388
- C11-C12: 1.498
- C12-F13: 1.342
- C12-F14: 1.338
- C12-F15: 1.337
- C11:C16: 1.393
- C16:C17: 1.384
- C17:C8: 1.401
- O3-H18: 0.961
- O4-H19: 0.961
- C6-H20: 1.081
- C7-H21: 1.083
- C9-H22: 1.082
- C10-H23: 1.080
- C16-H24: 1.080
- C17-H25: 1.081

angle: value (degrees)
- O1-P2-O3: 116.7
- O1-P2-O4: 116.1
- O1-P2-O5: 115.6
- O3-P2-O4: 102.6
- O3-P2-O5: 101.6
- O4-P2-O5: 102.1
- P2-O5-C6: 119.2
- O5-C6-C7: 119.4
- C6-C7-C8: 125.0
- C7-C8-C9: 118.5
- C7-C8-C17: 123.2
- C9-C8-C17: 118.3
- C8-C9-C10: 121.2
- C9-C10-C11: 119.6